Geometry (calculated, isolated molecules, Å, at the energy minimum)

OCCOB(O)c1cc(Cc2cn[nH]c2)nc(O)c1/C=N\O, C12H15BN4O5

37
OCCOB(O)c1cc(Cc2cn[nH]c2)nc(O)c1/C=N\O C12H15BN4O5
O 2.6206 0.1255 1.8333
C -3.1944 1.3978 0.5191
B 1.7006 -0.4164 0.9921
C -3.2281 1.6967 1.8989
H 0.7253 -4.3964 -0.6279
C 0.9773 2.2342 -1.7385
C 0.5809 -2.4356 0.2231
C -0.3564 0.8229 0.1227
H 0.9747 3.5510 -3.0524
C 1.1701 -3.8281 0.1865
H 0.6877 -1.9536 -0.7478
N -0.3075 2.4839 -1.5848
O 1.6303 2.9518 -2.6777
N 3.8152 0.0366 -1.3592
C 1.7077 1.2809 -1.0093
C -2.4509 2.1130 -0.5590
H 3.6921 1.9911 -1.6376
H -2.9041 1.9054 -1.5300
H 3.5986 -1.8274 -1.1468
H -2.7391 2.5049 2.4168
H 2.9493 -0.5155 2.4677
H -2.5295 3.1925 -0.4196
C -0.9810 1.7786 -0.6622
C 3.1323 1.1196 -1.3286
N -3.9735 0.8351 2.5824
O 3.0306 -1.0669 -0.9940
H -0.4764 -2.4814 0.4914
O 1.2933 -1.7013 1.2133
H 2.9387 -3.2863 0.6799
H 0.9576 -4.3434 1.1267
O 2.5683 -3.7923 -0.0484
N -4.4190 -0.0223 1.6507
C -3.9823 0.2735 0.4051
H -5.0300 -0.7667 1.9281
H -4.2603 -0.3180 -0.4499
H -0.9302 0.2918 0.8697
C 1.0115 0.5649 -0.0336

Rotational constants (GHz): 0.356, 0.202, 0.147

NCC(=O)CCC(=O)O, C5H9NO3

18
NCC(=O)CCC(=O)O C5H9NO3
H 2.8676 -0.1158 -1.4020
H -0.7489 -1.3580 0.7334
C 1.7537 -1.0560 -0.0086
C 0.8145 0.0675 0.3801
H -2.5271 0.3918 1.2260
H -0.3262 -0.3503 2.1108
C -0.4929 -0.3417 1.0312
H 3.4903 -0.0257 0.0769
H 1.2155 -1.6801 -0.7257
O -1.3595 -0.1220 -1.5866
H 1.9090 -1.6825 0.8746
C -1.6085 0.6250 0.6882
H -2.9964 1.3767 -2.0776
O 1.0930 1.2320 0.2012
H -1.3310 1.6453 0.9495
C -1.9055 0.5919 -0.7847
N 3.0275 -0.6585 -0.5630
O -2.8750 1.4605 -1.1236

Rotational constants (GHz): 3.368, 0.880, 0.830

C=C/C=C/C=C\CC=C, C9H12

21
C=C/C=C/C=C\CC=C C9H12
H -1.0159 2.3277 -2.2962
H 0.5300 -2.9894 0.0157
C -0.2312 2.8820 -1.7931
C -1.1255 -3.7387 1.8835
H -0.4876 -4.5403 1.5339
H 1.6147 -1.4758 1.6894
C -0.0183 4.1650 -2.1149
H -0.5248 -1.6901 -0.5169
H 0.7587 4.7390 -1.6278
C 1.1004 0.1830 0.5371
H -1.6579 -1.7189 1.7654
H -1.8562 -3.9785 2.6420
H 1.8553 0.7779 1.0395
H -0.6110 4.6645 -2.8663
H 1.3176 2.7213 -0.2837
C 0.9702 -1.1041 0.9013
C -0.0084 -2.1001 0.3511
H -0.4589 0.3371 -0.9878
C 0.3264 0.8763 -0.4713
C 0.5343 2.1684 -0.7931
C -1.0120 -2.5061 1.3922

Rotational constants (GHz): 5.742, 0.497, 0.471

C=C[C@@H](CCl)C[C@@H](C=C)c1ccc(C#N)cc1, C15H16ClN

33
C=C[C@@H](CCl)C[C@@H](C=C)c1ccc(C#N)cc1 C15H16ClN
H -2.2196 3.0532 -1.0380
H -3.5130 -1.7936 -1.1828
C -0.2714 0.1716 -0.5819
Cl -2.7560 0.7502 3.1402
H 4.0743 -1.2732 -1.5155
H -0.4993 -0.6927 -1.2134
H 1.6172 -1.5585 -1.4857
C 5.4282 0.8637 -0.6846
C -1.7726 2.2180 -0.5182
H 1.1752 2.3558 0.1789
H -2.8031 -0.1450 0.4045
H -1.8345 -1.4029 3.0091
H -2.8478 -3.5155 -1.0773
C 3.4364 -0.4866 -1.1396
H 0.0241 -0.8954 1.2565
N 6.5790 0.9952 -0.6979
C -0.6887 -0.1713 0.8509
C -2.1222 -2.1514 0.3568
C 3.1859 1.7217 -0.1875
H -0.6163 0.7190 1.4775
H 3.6329 2.6366 0.1729
H -0.8034 1.5220 -2.2261
C 4.0039 0.6975 -0.6688
C -0.9872 1.3602 -1.1691
C -2.5559 -0.8655 2.3965
C 1.2285 0.3753 -0.6445
C 2.0576 -0.6392 -1.1221
C -2.0945 -0.7718 0.9483
C -2.8669 -2.5076 -0.6888
C 1.8093 1.5569 -0.1811
H -1.9988 2.1173 0.5348
H -3.5223 -1.3555 2.4657
H -1.4789 -2.8885 0.8303

Rotational constants (GHz): 0.742, 0.187, 0.175

CSCC(=O)N(C)CC=O, C6H11NO2S

21
CSCC(=O)N(C)CC=O C6H11NO2S
H 1.7081 -0.3547 -1.6392
C 0.8135 -0.9512 -1.5046
O -1.1954 1.5318 0.1440
C -1.9138 -1.5610 0.0696
O -1.1444 -1.7239 0.9819
H -2.9147 -2.0282 0.0761
H 0.6773 1.7291 2.7283
H 1.0174 -1.7134 -0.7521
H 0.9973 2.6296 0.2279
H 1.7660 1.6386 -1.0236
N -0.3079 -0.1141 -1.1187
C 0.9587 0.7087 2.4794
S 2.1251 0.6927 1.1059
H -2.3787 0.0404 -1.2273
H 0.5785 -1.4300 -2.4544
C 1.1615 1.6126 -0.1187
H 1.4793 0.2604 3.3221
C -1.6089 -0.7281 -1.1554
H -1.6894 -1.3694 -2.0362
H 0.0762 0.1201 2.2449
C -0.2060 1.0099 -0.3499

Rotational constants (GHz): 1.642, 0.851, 0.791